## Bond dissociation enthalpies (computed, gas phase, 298.15 K, ±3 kJ/mol)

### CC(=O)c1cccc2ccc(N)cc12

| bond | radicals formed | bond dissociation enthalpy (kJ/mol) |
| --- | --- | --- |
| C-H | CC(=O)c1c[c]cc2ccc(N)cc12 + hydrogen atom, [H] | 474.2 |
| C-H | CC(=O)c1cccc2c[c]c(N)cc12 + hydrogen atom, [H] | 473.3 |
| C-H | CC(=O)c1cccc2[c]cc(N)cc12 + hydrogen atom, [H] | 472.8 |
| C-H | CC(=O)c1cc[c]c2ccc(N)cc12 + hydrogen atom, [H] | 471.8 |
| C-H | CC(=O)c1cccc2ccc(N)[c]c12 + hydrogen atom, [H] | 468.1 |
| C-H | CC(=O)c1[c]ccc2ccc(N)cc12 + hydrogen atom, [H] | 462.1 |
| C-N | CC(=O)c1cccc2cc[c]cc12 + amino radical, [NH2] | 440.1 |
| C-C | acetyl radical, C[C]=O + Nc1ccc2ccc[c]c2c1 | 402.0 |
| C-H | [CH2]C(=O)c1cccc2ccc(N)cc12 + hydrogen atom, [H] | 401.5 |
| N-H | CC(=O)c1cccc2ccc([NH])cc12 + hydrogen atom, [H] | 378.3 |
| C-C | methyl radical, [CH3] + Nc1ccc2cccc([C]=O)c2c1 | 342.8 |

### CC(=O)c1cccc2ccc(O)cc12

| bond | radicals formed | bond dissociation enthalpy (kJ/mol) |
| --- | --- | --- |
| C-H | CC(=O)c1cccc2c[c]c(O)cc12 + hydrogen atom, [H] | 480.4 |
| C-H | CC(=O)c1c[c]cc2ccc(O)cc12 + hydrogen atom, [H] | 474.4 |
| C-H | CC(=O)c1cccc2[c]cc(O)cc12 + hydrogen atom, [H] | 473.6 |
| C-H | CC(=O)c1cc[c]c2ccc(O)cc12 + hydrogen atom, [H] | 472.5 |
| C-O | CC(=O)c1cccc2cc[c]cc12 + hydroxyl radical, [OH] | 472.1 |
| C-H | CC(=O)c1cccc2ccc(O)[c]c12 + hydrogen atom, [H] | 467.3 |
| C-H | CC(=O)c1[c]ccc2ccc(O)cc12 + hydrogen atom, [H] | 462.7 |
| C-C | acetyl radical, C[C]=O + Oc1ccc2ccc[c]c2c1 | 403.2 |
| C-H | [CH2]C(=O)c1cccc2ccc(O)cc12 + hydrogen atom, [H] | 402.0 |
| O-H | CC(=O)c1cccc2ccc([O])cc12 + hydrogen atom, [H] | 366.1 |
| C-C | methyl radical, [CH3] + O=[C]c1cccc2ccc(O)cc12 | 344.7 |

### CC(=O)c1cccc2ccc(S)cc12

| bond | radicals formed | bond dissociation enthalpy (kJ/mol) |
| --- | --- | --- |
| C-H | CC(=O)c1cccc2c[c]c(S)cc12 + hydrogen atom, [H] | 474.4 |
| C-H | CC(=O)c1c[c]cc2ccc(S)cc12 + hydrogen atom, [H] | 474.0 |
| C-H | CC(=O)c1cccc2[c]cc(S)cc12 + hydrogen atom, [H] | 473.2 |
| C-H | CC(=O)c1cc[c]c2ccc(S)cc12 + hydrogen atom, [H] | 473.0 |
| C-H | CC(=O)c1cccc2ccc(S)[c]c12 + hydrogen atom, [H] | 464.8 |
| C-H | CC(=O)c1[c]ccc2ccc(S)cc12 + hydrogen atom, [H] | 463.0 |
| C-H | [CH2]C(=O)c1cccc2ccc(S)cc12 + hydrogen atom, [H] | 401.2 |
| C-C | acetyl radical, C[C]=O + Sc1ccc2ccc[c]c2c1 | 400.6 |
| C-S | CC(=O)c1cccc2cc[c]cc12 + sulfanyl radical, [SH] | 369.5 |
| C-C | methyl radical, [CH3] + O=[C]c1cccc2ccc(S)cc12 | 344.6 |
| S-H | CC(=O)c1cccc2ccc([S])cc12 + hydrogen atom, [H] | 338.7 |

### CC(=O)c1cccc2ccc([N+](=O)[O-])cc12

| bond | radicals formed | bond dissociation enthalpy (kJ/mol) |
| --- | --- | --- |
| C-H | CC(=O)c1cccc2c[c]c([N+](=O)[O-])cc12 + hydrogen atom, [H] | 483.6 |
| C-H | CC(=O)c1cccc2ccc([N+](=O)[O-])[c]c12 + hydrogen atom, [H] | 476.1 |
| C-H | CC(=O)c1cccc2[c]cc([N+](=O)[O-])cc12 + hydrogen atom, [H] | 475.6 |
| C-H | CC(=O)c1cc[c]c2ccc([N+](=O)[O-])cc12 + hydrogen atom, [H] | 474.6 |
| C-H | CC(=O)c1c[c]cc2ccc([N+](=O)[O-])cc12 + hydrogen atom, [H] | 473.9 |
| C-H | CC(=O)c1[c]ccc2ccc([N+](=O)[O-])cc12 + hydrogen atom, [H] | 465.4 |
| C-H | [CH2]C(=O)c1cccc2ccc([N+](=O)[O-])cc12 + hydrogen atom, [H] | 400.6 |
| C-C | acetyl radical, C[C]=O + O=[N+]([O-])c1ccc2ccc[c]c2c1 | 397.5 |
| C-C | methyl radical, [CH3] + O=[C]c1cccc2ccc([N+](=O)[O-])cc12 | 347.8 |
| C-N | CC(=O)c1cccc2cc[c]cc12 + O=[N+][O-] | 305.4 |

### CC(C)(C)c1ccc2cccc(Br)c2c1

| bond | radicals formed | bond dissociation enthalpy (kJ/mol) |
| --- | --- | --- |
| C-H | CC(C)(C)c1ccc2cc[c]c(Br)c2c1 + hydrogen atom, [H] | 475.9 |
| C-H | CC(C)(C)c1ccc2[c]ccc(Br)c2c1 + hydrogen atom, [H] | 475.1 |
| C-H | CC(C)(C)c1ccc2c[c]cc(Br)c2c1 + hydrogen atom, [H] | 472.7 |
| C-H | CC(C)(C)c1c[c]c2cccc(Br)c2c1 + hydrogen atom, [H] | 472.3 |
| C-H | CC(C)(C)c1[c]c2c(Br)cccc2cc1 + hydrogen atom, [H] | 468.0 |
| C-H | CC(C)(C)c1[c]cc2cccc(Br)c2c1 + hydrogen atom, [H] | 466.7 |
| C-H | [CH2]C(C)(C)c1ccc2cccc(Br)c2c1 + hydrogen atom, [H] | 427.8 |
| C-C | tert-butyl radical, C[C](C)C + Brc1cccc2cc[c]cc12 | 416.2 |
| C-Br | CC(C)(C)c1ccc2ccc[c]c2c1 + bromine atom, [Br] | 345.7 |
| C-C | methyl radical, [CH3] + C[C](C)c1ccc2cccc(Br)c2c1 | 315.1 |

### CC(C)(C)c1ccc2cccc(C#N)c2c1

| bond | radicals formed | bond dissociation enthalpy (kJ/mol) |
| --- | --- | --- |
| C-C | CC(C)(C)c1ccc2ccc[c]c2c1 + [C]#N | 565.7 |
| C-H | CC(C)(C)c1ccc2cc[c]c(C#N)c2c1 + hydrogen atom, [H] | 478.5 |
| C-H | CC(C)(C)c1ccc2c[c]cc(C#N)c2c1 + hydrogen atom, [H] | 475.1 |
| C-H | CC(C)(C)c1ccc2[c]ccc(C#N)c2c1 + hydrogen atom, [H] | 473.9 |
| C-H | CC(C)(C)c1c[c]c2cccc(C#N)c2c1 + hydrogen atom, [H] | 473.3 |
| C-H | CC(C)(C)c1[c]c2c(C#N)cccc2cc1 + hydrogen atom, [H] | 472.0 |
| C-H | CC(C)(C)c1[c]cc2cccc(C#N)c2c1 + hydrogen atom, [H] | 466.9 |
| C-H | [CH2]C(C)(C)c1ccc2cccc(C#N)c2c1 + hydrogen atom, [H] | 427.8 |
| C-C | tert-butyl radical, C[C](C)C + N#Cc1cccc2cc[c]cc12 | 417.8 |
| C-C | methyl radical, [CH3] + C[C](C)c1ccc2cccc(C#N)c2c1 | 314.2 |

### CC(C)(C)c1ccc2cccc(C(F)(F)F)c2c1

| bond | radicals formed | bond dissociation enthalpy (kJ/mol) |
| --- | --- | --- |
| C-F | CC(C)(C)c1ccc2cccc([C](F)F)c2c1 + fluorine atom, [F] | 496.6 |
| C-H | CC(C)(C)c1ccc2cc[c]c(C(F)(F)F)c2c1 + hydrogen atom, [H] | 476.0 |
| C-H | CC(C)(C)c1ccc2c[c]cc(C(F)(F)F)c2c1 + hydrogen atom, [H] | 474.7 |
| C-H | CC(C)(C)c1ccc2[c]ccc(C(F)(F)F)c2c1 + hydrogen atom, [H] | 473.6 |
| C-H | CC(C)(C)c1c[c]c2cccc(C(F)(F)F)c2c1 + hydrogen atom, [H] | 472.6 |
| C-H | CC(C)(C)c1[c]cc2cccc(C(F)(F)F)c2c1 + hydrogen atom, [H] | 466.8 |
| C-H | CC(C)(C)c1[c]c2c(C(F)(F)F)cccc2cc1 + hydrogen atom, [H] | 466.3 |
| C-C | CC(C)(C)c1ccc2ccc[c]c2c1 + F[C](F)F | 460.6 |
| C-H | [CH2]C(C)(C)c1ccc2cccc(C(F)(F)F)c2c1 + hydrogen atom, [H] | 427.8 |
| C-C | tert-butyl radical, C[C](C)C + FC(F)(F)c1cccc2cc[c]cc12 | 416.4 |
| C-C | methyl radical, [CH3] + C[C](C)c1ccc2cccc(C(F)(F)F)c2c1 | 315.0 |

### CC(C)(C)c1ccc2cccc([N+](=O)[O-])c2c1

| bond | radicals formed | bond dissociation enthalpy (kJ/mol) |
| --- | --- | --- |
| C-H | CC(C)(C)c1ccc2cc[c]c([N+](=O)[O-])c2c1 + hydrogen atom, [H] | 481.6 |
| C-H | CC(C)(C)c1ccc2c[c]cc([N+](=O)[O-])c2c1 + hydrogen atom, [H] | 475.9 |
| C-H | CC(C)(C)c1ccc2[c]ccc([N+](=O)[O-])c2c1 + hydrogen atom, [H] | 474.7 |
| C-H | CC(C)(C)c1c[c]c2cccc([N+](=O)[O-])c2c1 + hydrogen atom, [H] | 473.1 |
| C-H | CC(C)(C)c1[c]cc2cccc([N+](=O)[O-])c2c1 + hydrogen atom, [H] | 467.0 |
| C-H | CC(C)(C)c1[c]c2c([N+](=O)[O-])cccc2cc1 + hydrogen atom, [H] | 463.5 |
| C-H | [CH2]C(C)(C)c1ccc2cccc([N+](=O)[O-])c2c1 + hydrogen atom, [H] | 427.1 |
| C-C | tert-butyl radical, C[C](C)C + O=[N+]([O-])c1cccc2cc[c]cc12 | 417.2 |
| C-C | methyl radical, [CH3] + C[C](C)c1ccc2cccc([N+](=O)[O-])c2c1 | 313.8 |
| C-N | CC(C)(C)c1ccc2ccc[c]c2c1 + O=[N+][O-] | 296.3 |